Reaction enthalpies from bond strengths, computed (isolated molecules, 298.15 K, bond dissociation enthalpies in kJ/mol, ±3 kJ/mol):

O=C(NC(C1CC1)C(F)(F)F)c1ccccc1 + N → NC(NC(=O)c1ccccc1)C(F)(F)F + C1CC1
Broken: C-C in O=C(NC(C1CC1)C(F)(F)F)c1ccccc1 393.4, N-H in N 448.6
Formed: C-N in NC(NC(=O)c1ccccc1)C(F)(F)F 347.5, C-H in C1CC1 454.7
ΔH = 842.0 - 802.2 = 39.8 kJ/mol

CC(=O)CC(=O)N(C)Cc1ccccc1 + Cl → CC(=O)CC(=O)N(C)CCl + c1ccccc1
Broken: C-C in CC(=O)CC(=O)N(C)Cc1ccccc1 403.4, Cl-H in Cl 431.1
Formed: C-Cl in CC(=O)CC(=O)N(C)CCl 331.5, C-H in c1ccccc1 471.0
ΔH = 834.5 - 802.5 = 32.0 kJ/mol

NC(=O)CCCCc1ccccc1 + OO → NO + O=C(O)CCCCc1ccccc1
Broken: N-C in NC(=O)CCCCc1ccccc1 412.4, O-O in OO 209.5
Formed: N-O in NO 265.9, C-O in O=C(O)CCCCc1ccccc1 457.7
ΔH = 621.9 - 723.6 = -101.7 kJ/mol